## Calculated proton affinities (gas phase, 298.15 K, ±0.4 kcal/mol)

### [O-][O+]=CCl

ion formed	atom	proton affinity (kcal/mol)
[O-][OH+2]=CCl	O	131.2

### C=COC(C=C)CCO

ion formed	atom	proton affinity (kcal/mol)
C=C[OH+]C(C=C)CCO	O	206.7
C=COC(C=C)CC[OH2+]	O	204.5

### COC(=O)CNCCN

ion formed	atom	proton affinity (kcal/mol)
COC(=O)CNCC[NH3+]	N	236.0
COC(=O)C[NH2+]CCN	N	232.9

### C=CC=NOC(C)=O

ion formed	atom	proton affinity (kcal/mol)
C=CC=[NH+]OC(C)=O	N	211.9
C=CC=N[OH+]C(C)=O	O	180.5

### COC(C)Br

ion formed	atom	proton affinity (kcal/mol)
C[OH+]C(C)Br	O	182.4

### ClPCBr

ion formed	atom	proton affinity (kcal/mol)
Cl[PH2+]CBr	P	194.0